# Conformers (calculated, gas phase, atoms numbered as in the SMILES, hydrogens last, machine-learned potential, ±0.1 kcal/mol)

## C/C=C\C(=O)COC

| conformer | shape | ΔE (kcal/mol) |
| --- | --- | --- |
| 1 | C2-C3-C4-O5 -16°; C3-C4-C6-O7 -28°; C4-C6-O7-C8 -73° | 0.00 |
| 2 | C2-C3-C4-O5 -14°; C3-C4-C6-O7 -5°; C4-C6-O7-C8 -179° | 0.17 |
| 3 | C2-C3-C4-O5 -14°; C3-C4-C6-O7 -179°; C4-C6-O7-C8 -74° | 0.59 |
| 4 | C2-C3-C4-O5 12°; C3-C4-C6-O7 -179°; C4-C6-O7-C8 -178° | 2.03 |

18
C/C=C\C(=O)COC conformer 1, 0.00 kcal/mol
C 0.528 -0.653 -2.709
C 1.001 -1.091 -1.363
C 0.916 -0.424 -0.201
C 0.333 0.922 -0.028
O 0.112 1.701 -0.936
C 0.056 1.363 1.407
O -0.211 0.314 2.302
C -1.487 -0.251 2.083
H 1.387 -0.381 -3.327
H -0.127 0.208 -2.655
H 0.026 -1.479 -3.212
H 1.461 -2.073 -1.323
H 1.269 -0.898 0.705
H 0.954 1.867 1.770
H -0.759 2.092 1.378
H -2.270 0.505 2.190
H -1.563 -0.699 1.088
H -1.628 -1.024 2.832

18
C/C=C\C(=O)COC conformer 2, 0.17 kcal/mol
C 2.669 0.416 -1.814
C 1.194 0.623 -1.910
C 0.245 0.228 -1.045
C 0.499 -0.524 0.198
O 1.548 -1.083 0.463
C -0.626 -0.631 1.213
O -1.747 0.131 0.845
C -2.766 0.041 1.816
H 3.191 1.304 -2.166
H 2.968 -0.410 -2.462
H 2.983 0.170 -0.806
H 0.850 1.167 -2.783
H -0.785 0.492 -1.234
H -0.884 -1.693 1.308
H -0.224 -0.304 2.179
H -3.110 -0.991 1.931
H -2.414 0.403 2.787
H -3.591 0.661 1.479

18
C/C=C\C(=O)COC conformer 3, 0.59 kcal/mol
C -1.391 2.650 -0.360
C -0.162 2.161 -1.051
C 0.409 0.952 -0.951
C -0.075 -0.173 -0.117
O -0.905 -0.070 0.762
C 0.573 -1.511 -0.453
O 0.121 -2.584 0.308
C 0.627 -2.568 1.629
H -1.970 1.840 0.067
H -2.001 3.225 -1.055
H -1.111 3.326 0.451
H 0.318 2.869 -1.718
H 1.289 0.747 -1.549
H 0.351 -1.731 -1.500
H 1.663 -1.388 -0.374
H 0.293 -1.686 2.172
H 1.722 -2.601 1.619
H 0.249 -3.459 2.120

18
C/C=C\C(=O)COC conformer 4, 2.03 kcal/mol
C -0.399 -1.472 -2.911
C -1.252 -0.496 -2.172
C -0.976 0.130 -1.019
C 0.262 -0.021 -0.217
O 1.272 -0.566 -0.602
C 0.155 0.587 1.168
O 1.346 0.439 1.871
C 1.239 0.965 3.174
H 0.015 -0.995 -3.801
H -1.009 -2.307 -3.254
H 0.427 -1.833 -2.309
H -2.212 -0.273 -2.624
H -1.725 0.795 -0.604
H -0.685 0.100 1.687
H -0.120 1.647 1.056
H 2.203 0.832 3.654
H 0.991 2.030 3.152
H 0.471 0.439 3.750

## CCC(=O)/C=C/CC(C)C

| conformer | shape | ΔE (kcal/mol) |
| --- | --- | --- |
| 1 | C1-C2-C3-O4 -1°; C2-C3-C5-C6 0°; C5-C6-C7-C8 -119°; C6-C7-C8-C9 -175° | 0.00 |
| 2 | C1-C2-C3-O4 1°; C2-C3-C5-C6 180°; C5-C6-C7-C8 -120°; C6-C7-C8-C9 -174° | 0.10 |
| 3 | C1-C2-C3-O4 0°; C2-C3-C5-C6 -179°; C5-C6-C7-C8 -113°; C6-C7-C8-C9 -62° | 0.56 |
| 4 | C1-C2-C3-O4 1°; C2-C3-C5-C6 179°; C5-C6-C7-C8 -115°; C6-C7-C8-C9 63° | 0.79 |
| 5 | C1-C2-C3-O4 -94°; C2-C3-C5-C6 2°; C5-C6-C7-C8 118°; C6-C7-C8-C9 174° | 0.88 |

## CCC(=O)/C=C/CC(F)(F)F

| conformer | shape | ΔE (kcal/mol) |
| --- | --- | --- |
| 1 | C1-C2-C3-O4 0°; C2-C3-C5-C6 -2°; C5-C6-C7-C8 -123°; C6-C7-C8-F9 -179° | 0.00 |
| 2 | C1-C2-C3-O4 0°; C2-C3-C5-C6 -177°; C5-C6-C7-C8 -121°; C6-C7-C8-F9 62° | 0.21 |
| 3 | C1-C2-C3-O4 0°; C2-C3-C5-C6 180°; C5-C6-C7-C8 0°; C6-C7-C8-F9 180° | 0.82 |
| 4 | C1-C2-C3-O4 96°; C2-C3-C5-C6 -4°; C5-C6-C7-C8 -121°; C6-C7-C8-F9 -58° | 0.98 |
| 5 | C1-C2-C3-O4 -94°; C2-C3-C5-C6 1°; C5-C6-C7-C8 -125°; C6-C7-C8-F9 -59° | 1.10 |

## CCC(=O)/C=C/CC(N)=O

| conformer | shape | ΔE (kcal/mol) |
| --- | --- | --- |
| 1 | C1-C2-C3-O4 0°; C2-C3-C5-C6 1°; C5-C6-C7-C8 -131°; C6-C7-C8-N9 142°; C7-C8-N9-H20 -7° | 0.00 |
| 2 | C1-C2-C3-O4 0°; C2-C3-C5-C6 173°; C5-C6-C7-C8 -113°; C6-C7-C8-N9 25°; C7-C8-N9-H20 -180° | 0.20 |
| 3 | C1-C2-C3-O4 0°; C2-C3-C5-C6 175°; C5-C6-C7-C8 -13°; C6-C7-C8-N9 -107°; C7-C8-N9-H20 176° | 1.10 |

## CCC(=O)/C=C\CC(N)=O

| conformer | shape | ΔE (kcal/mol) |
| --- | --- | --- |
| 1 | C1-C2-C3-O4 0°; C2-C3-C5-C6 158°; C5-C6-C7-C8 98°; C6-C7-C8-N9 -87°; C7-C8-N9-H20 174°; hydrogen bond N9-H···O4 2.02 Å | 0.00 |
| 2 | C1-C2-C3-O4 109°; C2-C3-C5-C6 154°; C5-C6-C7-C8 99°; C6-C7-C8-N9 -86°; C7-C8-N9-H20 7°; hydrogen bond N9-H···O4 2.02 Å | 0.91 |
| 3 | C1-C2-C3-O4 -96°; C2-C3-C5-C6 158°; C5-C6-C7-C8 99°; C6-C7-C8-N9 -86°; C7-C8-N9-H20 175°; hydrogen bond N9-H···O4 2.02 Å | 1.10 |
| 4 | C1-C2-C3-O4 -1°; C2-C3-C5-C6 169°; C5-C6-C7-C8 -161°; C6-C7-C8-N9 161°; C7-C8-N9-H20 179° | 2.67 |

## CCC(=O)/C=C/CC1CC1

| conformer | shape | ΔE (kcal/mol) |
| --- | --- | --- |
| 1 | C1-C2-C3-O4 0°; C2-C3-C5-C6 -2°; C5-C6-C7-C8 119°; C6-C7-C8-C9 83° | 0.00 |
| 2 | C1-C2-C3-O4 0°; C2-C3-C5-C6 180°; C5-C6-C7-C8 -3°; C6-C7-C8-C9 153° | 0.09 |
| 3 | C1-C2-C3-O4 1°; C2-C3-C5-C6 -177°; C5-C6-C7-C8 -119°; C6-C7-C8-C9 -153° | 0.28 |
| 4 | C1-C2-C3-O4 -1°; C2-C3-C5-C6 178°; C5-C6-C7-C8 117°; C6-C7-C8-C9 -154° | 0.51 |
| 5 | C1-C2-C3-O4 95°; C2-C3-C5-C6 -1°; C5-C6-C7-C8 -118°; C6-C7-C8-C9 -152° | 0.94 |